# Bond strengths of Cc1cccc(S(=O)(=O)NCBr)c1, calculated (gas phase, 298.15 K, ±0.6 kcal/mol)

bond	radicals formed	bond dissociation enthalpy (kcal/mol)
C-C	methyl radical, [CH3] + O=S(=O)(NCBr)c1c[c]ccc1	104.4
C-S	Cc1c[c]ccc1 + O=[S](=O)NCBr	86.4
N-S	Cc1cccc([S](=O)=O)c1 + [NH]CBr	74.4
C-N	Cc1cccc(S([NH])(=O)=O)c1 + [CH2]Br	89.9
C-Br	[CH2]NS(=O)(=O)c1cccc(C)c1 + bromine atom, [Br]	66.8
C-H	[CH2]c1cccc(S(=O)(=O)NCBr)c1 + hydrogen atom, [H]	90.1
C-H	Cc1[c]ccc(S(=O)(=O)NCBr)c1 + hydrogen atom, [H]	113.0
C-H	Cc1c[c]cc(S(=O)(=O)NCBr)c1 + hydrogen atom, [H]	113.1
C-H	Cc1cc[c]c(S(=O)(=O)NCBr)c1 + hydrogen atom, [H]	114.6
N-H	Cc1cccc(S(=O)(=O)[N]CBr)c1 + hydrogen atom, [H]	105.5
C-H	Cc1cccc(S(=O)(=O)N[CH]Br)c1 + hydrogen atom, [H]	96.5
C-H	Cc1[c]c(S(=O)(=O)NCBr)ccc1 + hydrogen atom, [H]	114.2